**Acidities, calculated (gas phase, 298.15 K, ±0.5 kcal/mol)**

O=C(NCF)OCCl

ion formed: atom | deprotonation enthalpy (kcal/mol)
- O=C([N-]CF)OCCl: N | 341.2

O=C(NCF)OCF

- O=C([N-]CF)OCF: N | 346.4

O=C(NCF)OCO

- O=C([N-]CF)OCO: N | 346.8

O=C(NCF)OCS

- O=C(NCF)OC[S-]: S | 335.5
- O=C([N-]CF)OCS: N | 347.3

O=C(NCO)OCCO

- O=C([N-]CO)OCCO: N | 346.5
- O=C(NC[O-])OCCO: O | 357.8
- O=C(NCO)OCC[O-]: O | 369.4

O=C(NCO)OCCl

- O=C([N-]CO)OCCl: N | 346.2
- O=C(NC[O-])OCCl: O | 357.1